Conformers, calculated (gas phase, atoms numbered as in the SMILES, hydrogens last, from a machine-learned potential, ±0.4 kJ/mol)

CS(=O)(=O)[C@H]1COC(=O)[C@H]1C=O:

| conformer | shape | energy above the lowest (kJ/mol) |
| --- | --- | --- |
| 1 | C1-S2-C5-C6 154°; C8-C10-C11-O12 174° | 0.0 |
| 2 | C1-S2-C5-C6 -178°; C8-C10-C11-O12 -136° | 7.5 |
| 3 | C1-S2-C5-C6 -60°; C8-C10-C11-O12 19° | 11.3 |
| 4 | C1-S2-C5-C6 -28°; C8-C10-C11-O12 82° | 11.5 |
| 5 | C1-S2-C5-C6 71°; C8-C10-C11-O12 14° | 14.6 |

CS(=O)(=O)[C@H]1COC(=O)[C@@H]1C=O:

| conformer | shape | energy above the lowest (kJ/mol) |
| --- | --- | --- |
| 1 | C1-S2-C5-C6 168°; C8-C10-C11-O12 -131° | 0.0 |
| 2 | C1-S2-C5-C6 -57°; C8-C10-C11-O12 -115° | 6.4 |
| 3 | C1-S2-C5-C6 74°; C8-C10-C11-O12 -120° | 9.5 |
| 4 | C1-S2-C5-C6 64°; C8-C10-C11-O12 104° | 24.2 |

CS(=O)(=O)[C@H]1COC(=O)[C@@H]1CCl:

| conformer | shape | energy above the lowest (kJ/mol) |
| --- | --- | --- |
| 1 | C1-S2-C5-C6 67°; C8-C10-C11-Cl12 -65° | 0.0 |
| 2 | C1-S2-C5-C6 -57°; C8-C10-C11-Cl12 -64° | 2.1 |
| 3 | C1-S2-C5-C6 174°; C8-C10-C11-Cl12 178° | 5.5 |
| 4 | C1-S2-C5-C6 -60°; C8-C10-C11-Cl12 -63° | 8.8 |
| 5 | C1-S2-C5-C6 157°; C8-C10-C11-Cl12 164° | 9.4 |

CS(=O)(=O)[C@H]1COC(=O)[C@H]1Cc1ccccc1:

| conformer | shape | energy above the lowest (kJ/mol) |
| --- | --- | --- |
| 1 | C1-S2-C5-C6 -63°; C8-C10-C11-C12 -155°; C10-C11-C12-C13 -98° | 0.0 |
| 2 | C1-S2-C5-C6 176°; C8-C10-C11-C12 -157°; C10-C11-C12-C13 -125° | 4.4 |
| 3 | C1-S2-C5-C6 -61°; C8-C10-C11-C12 -86°; C10-C11-C12-C13 -92° | 6.7 |
| 4 | C1-S2-C5-C6 165°; C8-C10-C11-C12 -170°; C10-C11-C12-C13 16° | 7.2 |